Calculated bond strengths (gas phase, 298.15 K, machine-learned potential, ±0.02 eV):

CCc1cc(-c2ccccc2)on1:

bond: radicals formed; bond dissociation enthalpy (eV)
C-C: methyl radical ([CH3]) + [CH2]c1cc(-c2ccccc2)on1; 3.519
C-H: C[CH]c1cc(-c2ccccc2)on1 + hydrogen atom ([H]); 3.902
C-H: [CH2]Cc1cc(-c2ccccc2)on1 + hydrogen atom ([H]); 4.412
C-C: ethyl radical ([CH2]C) + [c]1cc(-c2ccccc2)on1; 4.717
C-H: CCc1cc(-c2[c]cccc2)on1 + hydrogen atom ([H]); 4.894
C-H: CCc1cc(-c2c[c]ccc2)on1 + hydrogen atom ([H]); 4.897
C-H: CCc1cc(-c2cc[c]cc2)on1 + hydrogen atom ([H]); 4.902
C-H: CCc1[c]c(-c2ccccc2)on1 + hydrogen atom ([H]); 5.225
C-C: CCc1c[c]on1 + phenyl radical ([c]1ccccc1); 5.458

CCc1cc(Br)on1:

C-C: methyl radical ([CH3]) + [CH2]c1cc(Br)on1; 3.531
C-Br: CCc1c[c]on1 + bromine atom ([Br]); 3.650
C-H: C[CH]c1cc(Br)on1 + hydrogen atom ([H]); 3.910
C-H: [CH2]Cc1cc(Br)on1 + hydrogen atom ([H]); 4.418
C-C: ethyl radical ([CH2]C) + Brc1c[c]no1; 4.721
C-H: CCc1[c]c(Br)on1 + hydrogen atom ([H]); 5.285

CCc1cc(C(C)(C)C)no1:

C-C: methyl radical ([CH3]) + [CH2]c1cc(C(C)(C)C)no1; 3.373
C-C: CCc1cc([C](C)C)no1 + methyl radical ([CH3]); 3.379
C-H: C[CH]c1cc(C(C)(C)C)no1 + hydrogen atom ([H]); 3.769
C-H: [CH2]Cc1cc(C(C)(C)C)no1 + hydrogen atom ([H]); 4.436
C-H: [CH2]C(C)(C)c1cc(CC)on1 + hydrogen atom ([H]); 4.452
C-C: CCc1c[c]no1 + tert-butyl radical (C[C](C)C); 4.578
C-C: ethyl radical ([CH2]C) + CC(C)(C)c1c[c]on1; 4.799
C-H: CCc1[c]c(C(C)(C)C)no1 + hydrogen atom ([H]); 5.223

CCc1cc(C(C)C)no1:

C-C: methyl radical ([CH3]) + [CH2]c1cc(C(C)C)no1; 3.370
C-C: C[CH]c1cc(CC)on1 + methyl radical ([CH3]); 3.443
C-H: C[CH]c1cc(C(C)C)no1 + hydrogen atom ([H]); 3.766
C-H: CCc1cc([C](C)C)no1 + hydrogen atom ([H]); 3.809
C-H: [CH2]C(C)c1cc(CC)on1 + hydrogen atom ([H]); 4.419
C-H: [CH2]Cc1cc(C(C)C)no1 + hydrogen atom ([H]); 4.436
C-C: CCc1c[c]no1 + isopropyl radical (C[CH]C); 4.638
C-C: ethyl radical ([CH2]C) + CC(C)c1c[c]on1; 4.796
C-H: CCc1[c]c(C(C)C)no1 + hydrogen atom ([H]); 5.231